**Calculated bonds broken and formed (isolated molecules, 298.15 K, bond dissociation enthalpies in kJ/mol, machine-learned potential, ±2 kJ/mol)**

CC(C)(C)c1nccc(C(=O)O)n1 + [H][H] → O=C(O)c1ccncn1 + CC(C)C; broken C-C in CC(C)(C)c1nccc(C(=O)O)n1 421, H-H in [H][H] 435; formed C-H in O=C(O)c1ccncn1 460, C-H in CC(C)C 405; ΔH 856 - 865 = -9 kJ/mol

CC(C)(C)c1nccc(C(N)=O)n1 + O → CO + CC(C)c1nccc(C(N)=O)n1; broken C-C in CC(C)(C)c1nccc(C(N)=O)n1 318, O-H in O 496; formed C-O in CO 384, C-H in CC(C)c1nccc(C(N)=O)n1 360; ΔH 814 - 744 = 70 kJ/mol

CC(C)(C)c1nccc(C2CC2)n1 + N → NC1CC1 + CC(C)(C)c1ncccn1; broken C-C in CC(C)(C)c1nccc(C2CC2)n1 464, N-H in N 449; formed C-N in NC1CC1 400, C-H in CC(C)(C)c1ncccn1 442; ΔH 913 - 842 = 71 kJ/mol

CC(C)(C)c1nccc(N)n1 + CCl → CC + CC(C)(Cl)c1nccc(N)n1; broken C-C in CC(C)(C)c1nccc(N)n1 319, C-Cl in CCl 350; formed C-C in CC 377, C-Cl in CC(C)(Cl)c1nccc(N)n1 300; ΔH 669 - 677 = -8 kJ/mol